Deprotonation enthalpies (computed, gas phase, 298.15 K, ±0.02 eV)

O=C(O)CC=C=COc1ccccc1

ion formed	atom	deprotonation enthalpy (eV)
O=C([O-])CC=C=COc1ccccc1	O	14.573
O=C(O)[CH-]C=C=COc1ccccc1	C	14.951

C#CCC1CCCC1=O

ion formed	atom	deprotonation enthalpy (eV)
C#CC[C-]1CCCC1=O	C	15.661
C#CCC1CC[CH-]C1=O	C	15.665
[C-]#CCC1CCCC1=O	C	16.229

NN1C=CNC=C1

ion formed	atom	deprotonation enthalpy (eV)
NN1C=C[N-]C=C1	N	15.491
[NH-]N1C=CNC=C1	N	16.634

NC(=O)CC(=O)C(O)S

ion formed	atom	deprotonation enthalpy (eV)
NC(=O)CC(=O)C(O)[S-]	S	14.290
NC(=O)[CH-]C(=O)C(O)S	C	14.495
NC(=O)CC(=O)[C-](O)S	C	14.648
[NH-]C(=O)CC(=O)C(O)S	N	14.693